Proton affinities of NC(N)C(=O)NCO, computed (isolated molecules, 298.15 K, machine-learned potential, ±1.9 kJ/mol)

ion formed,atom,proton affinity (kJ/mol)
NC([NH3+])C(=O)NCO,N,916.2
NC(N)C(=[OH+])NCO,O,904.2